## Calculated enthalpies of homolysis (gas phase, 298.15 K, machine-learned potential, ±0.02 eV)

### CC(=O)CC1CCC1=O

| bond | radicals formed | enthalpy of homolysis (eV) |
| --- | --- | --- |
| C-C | [CH3] + O=[C]CC1CCC1=O | 3.709 |
| C-C | C[C]=O + [CH2]C1CCC1=O | 3.631 |
| C-C | [CH2]C(C)=O + O=C1[CH]CC1 | 3.420 |
| C-H | [CH2]C(=O)CC1CCC1=O + [H] | 4.180 |
| C-H | CC(=O)[CH]C1CCC1=O + [H] | 3.977 |
| C-H | CC(=O)C[C]1CCC1=O + [H] | 3.944 |
| C-H | CC(=O)CC1[CH]CC1=O + [H] | 4.404 |
| C-H | CC(=O)CC1C[CH]C1=O + [H] | 4.077 |

### C#Cc1cncc(O)c1

| bond | radicals formed | enthalpy of homolysis (eV) |
| --- | --- | --- |
| C-C | [C]#C + Oc1c[c]cnc1 | 6.041 |
| C-O | C#Cc1c[c]cnc1 + [OH] | 4.820 |
| C-H | [C]#Cc1cncc(O)c1 + [H] | 5.711 |
| C-H | C#Cc1[c]ncc(O)c1 + [H] | 4.742 |
| C-H | C#Cc1cn[c]c(O)c1 + [H] | 4.618 |
| O-H | C#Cc1cncc([O])c1 + [H] | 3.865 |
| C-H | C#Cc1[c]c(O)cnc1 + [H] | 4.959 |

### O=C1C(S)CCC1Cl

| bond | radicals formed | enthalpy of homolysis (eV) |
| --- | --- | --- |
| C-S | O=C1[CH]CCC1Cl + [SH] | 2.830 |
| C-Cl | O=C1[CH]CCC1S + [Cl] | 3.197 |
| C-H | O=C1[C](S)CCC1Cl + [H] | 3.406 |
| S-H | O=C1C([S])CCC1Cl + [H] | 3.837 |
| C-H | O=C1C(S)[CH]CC1Cl + [H] | 4.306 |
| C-H | O=C1C(Cl)[CH]CC1S + [H] | 4.263 |
| C-H | O=C1[C](Cl)CCC1S + [H] | 3.749 |

### CC(C)c1nc(F)cs1

| bond | radicals formed | enthalpy of homolysis (eV) |
| --- | --- | --- |
| C-C | [CH3] + C[CH]c1nc(F)cs1 | 3.217 |
| C-C | C[CH]C + Fc1cs[c]n1 | 4.528 |
| C-F | CC(C)c1n[c]cs1 + [F] | 5.522 |
| C-H | [CH2]C(C)c1nc(F)cs1 + [H] | 4.420 |
| C-H | C[C](C)c1nc(F)cs1 + [H] | 3.549 |
| C-H | CC(C)c1nc(F)[c]s1 + [H] | 5.235 |

### CSC=CCS(C)(=O)=O

| bond | radicals formed | enthalpy of homolysis (eV) |
| --- | --- | --- |
| C-S | [CH3] + CS(=O)(=O)CC=C[S] | 2.946 |
| C-S | C[S] + [CH]=CCS(C)(=O)=O | 3.763 |
| C-C | [CH]=CSC + [CH2]S(C)(=O)=O | 4.609 |
| C-S | [CH2]C=CSC + C[S](=O)=O | 2.434 |
| C-S | CSC=CC[S](=O)=O + [CH3] | 3.145 |
| C-H | [CH2]SC=CCS(C)(=O)=O + [H] | 4.105 |
| C-H | CS[C]=CCS(C)(=O)=O + [H] | 4.508 |
| C-H | CSC=[C]CS(C)(=O)=O + [H] | 4.797 |
| C-H | CSC=C[CH]S(C)(=O)=O + [H] | 3.656 |
| C-H | [CH2]S(=O)(=O)CC=CSC + [H] | 4.538 |

### C=C(CCl)C1CO1

| bond | radicals formed | enthalpy of homolysis (eV) |
| --- | --- | --- |
| C-C | C=[C]C1CO1 + [CH2]Cl | 4.262 |
| C-Cl | [CH2]C(=C)C1CO1 + [Cl] | 3.058 |
| C-C | C=[C]CCl + [CH]1CO1 | 4.571 |
| C-H | [CH]=C(CCl)C1CO1 + [H] | 4.895 |
| C-H | C=C([CH]Cl)C1CO1 + [H] | 3.732 |
| C-H | C=C(CCl)[C]1CO1 + [H] | 4.125 |
| C-H | C=C(CCl)C1[CH]O1 + [H] | 4.481 |

### C[Si](C)(C)CCCN

| bond | radicals formed | enthalpy of homolysis (eV) |
| --- | --- | --- |
| C-Si | [CH3] + C[Si](C)CCCN | 4.029 |
| C-Si | C[Si](C)C + [CH2]CCN | 3.899 |
| C-C | [CH2][Si](C)(C)C + [CH2]CN | 3.755 |
| C-C | [CH2]C[Si](C)(C)C + [CH2]N | 3.444 |
| C-N | [CH2]CC[Si](C)(C)C + [NH2] | 3.722 |
| C-H | [CH2][Si](C)(C)CCCN + [H] | 4.397 |
| C-H | C[Si](C)(C)[CH]CCN + [H] | 4.237 |
| C-H | C[Si](C)(C)C[CH]CN + [H] | 4.204 |
| C-H | C[Si](C)(C)CC[CH]N + [H] | 4.010 |
| N-H | C[Si](C)(C)CCC[NH] + [H] | 4.313 |

### C=CN1CCC(N)CC1

| bond | radicals formed | enthalpy of homolysis (eV) |
| --- | --- | --- |
| C-N | [CH]=C + NC1CC[N]CC1 | 4.221 |
| C-N | C=CN1CC[CH]CC1 + [NH2] | 3.773 |
| C-H | [CH]=CN1CCC(N)CC1 + [H] | 4.923 |
| C-H | C=[C]N1CCC(N)CC1 + [H] | 4.639 |
| C-H | C=CN1[CH]CC(N)CC1 + [H] | 3.949 |
| C-H | C=CN1C[CH]C(N)CC1 + [H] | 4.381 |
| C-H | C=CN1CC[C](N)CC1 + [H] | 3.965 |
| N-H | C=CN1CCC([NH])CC1 + [H] | 4.369 |